Computed electron affinities of radicals (gas phase, 298.15 K, machine-learned potential, ±0.02 eV)

radical: anion | electron affinity (eV)
O=C(O)[C](CO)c1ccco1: O=C(O)[C-](CO)c1ccco1 | 2.121
CC(C)[CH]C(=O)c1nnc[nH]1: CC(C)[CH-]C(=O)c1nnc[nH]1 | 2.391
[CH2]C(=O)NCOS(C)(=O)=O: [CH2-]C(=O)NCOS(C)(=O)=O | 2.430
C=CC1CCCC([O])(F)CC1: C=CC1CCCC([O-])(F)CC1 | 2.770
[CH2]S(=O)(=O)OCNC(C)=O: [CH2-]S(=O)(=O)OCNC(C)=O | 2.786
CCC1=NC(Br)=C[N]1: CCc1nc(Br)c[n-]1 | 2.797
N#Cc1ccc2nc([NH])[nH]c2c1: N#Cc1ccc2nc([NH-])[nH]c2c1 | 2.862
[CH2]C(=O)C1(C(=O)c2nncnc2C(C)=O)OCCC1F: [CH2-]C(=O)C1(C(=O)c2nncnc2C(C)=O)OCCC1F | 2.889
Cc1cc(SCO)c(C(C)CC2=CN=C(Cl)[N]2)c(C(=O)O)c1: Cc1cc(SCO)c(C(C)Cc2cnc(Cl)[n-]2)c(C(=O)O)c1 | 2.995
O=Cc1ccncc1[S]: O=Cc1ccncc1[S-] | 3.112
[CH2]C(=O)c1ncnnc1C(=O)C1(C(C)=O)OCCC1F: [CH2-]C(=O)c1ncnnc1C(=O)C1(C(C)=O)OCCC1F | 3.260
N#Cc1ccc2c(c1)[N]C(N)=N2: N#Cc1ccc2nc(N)[n-]c2c1 | 3.266
CC(=O)[N]COS(C)(=O)=O: CC(=O)[N-]COS(C)(=O)=O | 3.626
O=S(=O)([N]CO)c1cccc(Br)c1: O=S(=O)([N-]CO)c1cccc(Br)c1 | 3.690
CC(C)CC(=O)C1=NN=C[N]1: CC(C)CC(=O)c1nnc[n-]1 | 3.985
[O]C(=O)C(CO)c1ccco1: O=C([O-])C(CO)c1ccco1 | 4.068
Cc1cc(SCO)c(C(C)Cc2cnc(Cl)[nH]2)c(C([O])=O)c1: Cc1cc(SCO)c(C(C)Cc2cnc(Cl)[nH]2)c(C(=O)[O-])c1 | 4.364